Effects of one substituent, computed (gas phase, 298.15 K, machine-learned potential, ±0.6 kcal/mol)

Bond dissociation enthalpy

substituent	molecule	product	bond dissociation enthalpy (kcal/mol)
H	CSc1cccc(C)c1	CSc1c[c]cc(C)c1 + [H]	111.3
ethyl	CCCc1cccc(SC)c1	CCCc1c[c]cc(SC)c1 + [H]	112.3
4-aminophenyl	CSc1cccc(Cc2ccc(N)cc2)c1	CSc1c[c]cc(Cc2ccc(N)cc2)c1 + [H]	112.3
allyl	C=CCCc1cccc(SC)c1	C=CCCc1c[c]cc(SC)c1 + [H]	112.3
phenyl	CSc1cccc(Cc2ccccc2)c1	CSc1c[c]cc(Cc2ccccc2)c1 + [H]	112.4
benzyl	CSc1cccc(CCc2ccccc2)c1	CSc1c[c]cc(CCc2ccccc2)c1 + [H]	112.4
fluoromethyl	CSc1cccc(CCF)c1	CSc1c[c]cc(CCF)c1 + [H]	112.5
chloromethyl	CSc1cccc(CCCl)c1	CSc1c[c]cc(CCCl)c1 + [H]	112.5
2-thienyl	CSc1cccc(Cc2cccs2)c1	CSc1c[c]cc(Cc2cccs2)c1 + [H]	112.5
hydroxy	CSc1cccc(CO)c1	CSc1c[c]cc(CO)c1 + [H]	112.5
mercapto	CSc1cccc(CS)c1	CSc1c[c]cc(CS)c1 + [H]	112.6
methylsulfonyl	CSc1cccc(CS(C)(=O)=O)c1	CSc1c[c]cc(CS(C)(=O)=O)c1 + [H]	112.9

Deprotonation enthalpy

substituent	molecule	product	deprotonation enthalpy (kcal/mol)
nitro	CC(=O)Oc1nc2ccc([N+](=O)[O-])cc2[nH]1	CC(=O)Oc1nc2ccc([N+](=O)[O-])cc2[n-]1	320.3
cyano	CC(=O)Oc1nc2ccc(C#N)cc2[nH]1	CC(=O)Oc1nc2ccc(C#N)cc2[n-]1	321.3
bromo	CC(=O)Oc1nc2ccc(Br)cc2[nH]1	CC(=O)Oc1nc2ccc(Br)cc2[n-]1	326.7
chloro	CC(=O)Oc1nc2ccc(Cl)cc2[nH]1	CC(=O)Oc1nc2ccc(Cl)cc2[n-]1	327.3
methylthio	CSc1ccc2nc(OC(C)=O)[nH]c2c1	CSc1ccc2nc(OC(C)=O)[n-]c2c1	328.6
vinyl	C=Cc1ccc2nc(OC(C)=O)[nH]c2c1	C=Cc1ccc2nc(OC(C)=O)[n-]c2c1	329.8
aminomethyl	CC(=O)Oc1nc2ccc(CN)cc2[nH]1	CC(=O)Oc1nc2ccc(CN)cc2[n-]1	330.6
tert-butyl	CC(=O)Oc1nc2ccc(C(C)(C)C)cc2[nH]1	CC(=O)Oc1nc2ccc(C(C)(C)C)cc2[n-]1	332.5
ethyl	CCc1ccc2nc(OC(C)=O)[nH]c2c1	CCc1ccc2nc(OC(C)=O)[n-]c2c1	332.7
methyl	CC(=O)Oc1nc2ccc(C)cc2[nH]1	CC(=O)Oc1nc2ccc(C)cc2[n-]1	333.1
dimethylamino	CC(=O)Oc1nc2ccc(N(C)C)cc2[nH]1	CC(=O)Oc1nc2ccc(N(C)C)cc2[n-]1	333.2
amino	CC(=O)Oc1nc2ccc(N)cc2[nH]1	CC(=O)Oc1nc2ccc(N)cc2[n-]1	334.2

Proton affinity

substituent	molecule	product	proton affinity (kcal/mol)
trifluoromethyl	FC(F)(F)OCPC(F)(F)F	FC(F)(F)OC[PH2+]C(F)(F)F	181.6
carboxy	O=C(O)PCOC(F)(F)F	O=C(O)[PH2+]COC(F)(F)F	187.4
fluoro	FPCOC(F)(F)F	F[PH2+]COC(F)(F)F	188.1
chloro	FC(F)(F)OCPCl	FC(F)(F)OC[PH2+]Cl	188.4
H	FC(F)(F)OCP	FC(F)(F)OC[PH3+]	190.5
propargyl	C#CCPCOC(F)(F)F	C#CC[PH2+]COC(F)(F)F	201.9
carboxymethyl	O=C(O)CPCOC(F)(F)F	O=C(O)C[PH2+]COC(F)(F)F	203.1
vinyl	C=CPCOC(F)(F)F	C=C[PH2+]COC(F)(F)F	203.2
2-oxopropyl	CC(=O)CPCOC(F)(F)F	CC(=O)C[PH2+]COC(F)(F)F	207.4
isopropyl	CC(C)PCOC(F)(F)F	CC(C)[PH2+]COC(F)(F)F	209.2